Calculated conformers (isolated molecules, atoms numbered as in the SMILES, hydrogens last, machine-learned potential, ±0.1 kcal/mol):

CC(=O)CC[C@@H](CN)N(C)C:

| conformer | shape | ΔE (kcal/mol) |
| --- | --- | --- |
| 1 | C1-C2-C4-C5 -139°; C2-C4-C5-C6 77°; C4-C5-C6-C7 -179°; C5-C6-C7-N8 -174°; C6-C7-N8-H22 -65° | 0.00 |
| 2 | C1-C2-C4-C5 160°; C2-C4-C5-C6 -61°; C4-C5-C6-C7 -174°; C5-C6-C7-N8 -175°; C6-C7-N8-H22 62° | 0.40 |
| 3 | C1-C2-C4-C5 -176°; C2-C4-C5-C6 -173°; C4-C5-C6-C7 -73°; C5-C6-C7-N8 72°; C6-C7-N8-H22 48° | 0.54 |
| 4 | C1-C2-C4-C5 163°; C2-C4-C5-C6 -91°; C4-C5-C6-C7 57°; C5-C6-C7-N8 70°; C6-C7-N8-H22 41°; hydrogen bond N8-H···O3 2.21 Å | 0.67 |
| 5 | C1-C2-C4-C5 167°; C2-C4-C5-C6 -63°; C4-C5-C6-C7 177°; C5-C6-C7-N8 -175°; C6-C7-N8-H22 -46° | 0.68 |

CC(=O)CC[C@@H](CN)[Si](C)(C)C:

| conformer | shape | ΔE (kcal/mol) |
| --- | --- | --- |
| 1 | C1-C2-C4-C5 163°; C2-C4-C5-C6 -81°; C4-C5-C6-C7 57°; C5-C6-C7-N8 -75°; C6-C7-N8-H23 -69° | 0.00 |
| 2 | C1-C2-C4-C5 -179°; C2-C4-C5-C6 176°; C4-C5-C6-C7 62°; C5-C6-C7-N8 68°; C6-C7-N8-H23 -66° | 0.84 |
| 3 | C1-C2-C4-C5 160°; C2-C4-C5-C6 -88°; C4-C5-C6-C7 59°; C5-C6-C7-N8 65°; C6-C7-N8-H23 -63°; hydrogen bond N8-H···O3 2.21 Å | 0.85 |
| 4 | C1-C2-C4-C5 180°; C2-C4-C5-C6 -179°; C4-C5-C6-C7 -63°; C5-C6-C7-N8 -173°; C6-C7-N8-H23 -180° | 1.18 |
| 5 | C1-C2-C4-C5 -60°; C2-C4-C5-C6 -86°; C4-C5-C6-C7 52°; C5-C6-C7-N8 57°; C6-C7-N8-H23 78° | 1.63 |

CC(=O)CC[C@@H]([SiH3])CN:

| conformer | shape | ΔE (kcal/mol) |
| --- | --- | --- |
| 1 | C1-C2-C4-C5 -163°; C2-C4-C5-C6 81°; C4-C5-C6-Si7 178°; C5-C6-C8-N9 75°; C6-C8-N9-H23 -171° | 0.00 |
| 2 | C1-C2-C4-C5 -161°; C2-C4-C5-C6 88°; C4-C5-C6-Si7 172°; C5-C6-C8-N9 -64°; C6-C8-N9-H23 62°; hydrogen bond N9-H···O3 2.20 Å | 0.54 |
| 3 | C1-C2-C4-C5 168°; C2-C4-C5-C6 -62°; C4-C5-C6-Si7 -175°; C5-C6-C8-N9 -52°; C6-C8-N9-H23 -62° | 0.73 |
| 4 | C1-C2-C4-C5 -170°; C2-C4-C5-C6 70°; C4-C5-C6-Si7 75°; C5-C6-C8-N9 65°; C6-C8-N9-H23 -64° | 0.78 |
| 5 | C1-C2-C4-C5 -175°; C2-C4-C5-C6 68°; C4-C5-C6-Si7 73°; C5-C6-C8-N9 57°; C6-C8-N9-H23 55° | 0.98 |

CC(=O)N[C@@H](C)CN:

| conformer | shape | ΔE (kcal/mol) |
| --- | --- | --- |
| 1 | C1-C2-N4-C5 -175°; C2-N4-C5-C6 77°; N4-C5-C7-N8 -56°; C5-C7-N8-H19 167° | 0.00 |
| 2 | C1-C2-N4-C5 169°; C2-N4-C5-C6 149°; N4-C5-C7-N8 -62°; C5-C7-N8-H19 160° | 1.17 |
| 3 | C1-C2-N4-C5 -175°; C2-N4-C5-C6 137°; N4-C5-C7-N8 57°; C5-C7-N8-H19 -63° | 1.46 |
| 4 | C1-C2-N4-C5 179°; C2-N4-C5-C6 158°; N4-C5-C7-N8 169°; C5-C7-N8-H19 -75° | 1.68 |
| 5 | C1-C2-N4-C5 178°; C2-N4-C5-C6 160°; N4-C5-C7-N8 176°; C5-C7-N8-H19 -156° | 2.46 |

CC(=O)N[C@@H](CN)CS:

| conformer | shape | ΔE (kcal/mol) |
| --- | --- | --- |
| 1 | C1-C2-N4-C5 -170°; C2-N4-C5-C6 165°; N4-C5-C6-N7 -50°; C5-C6-N7-H17 -70°; N4-C5-C8-S9 -59° | 0.00 |
| 2 | C1-C2-N4-C5 178°; C2-N4-C5-C6 101°; N4-C5-C6-N7 -58°; C5-C6-N7-H17 64°; N4-C5-C8-S9 -54° | 0.63 |
| 3 | C1-C2-N4-C5 -179°; C2-N4-C5-C6 136°; N4-C5-C6-N7 56°; C5-C6-N7-H17 -160°; N4-C5-C8-S9 54° | 0.63 |
| 4 | C1-C2-N4-C5 -173°; C2-N4-C5-C6 86°; N4-C5-C6-N7 -172°; C5-C6-N7-H17 -167°; N4-C5-C8-S9 -55° | 0.93 |
| 5 | C1-C2-N4-C5 179°; C2-N4-C5-C6 91°; N4-C5-C6-N7 -79°; C5-C6-N7-H17 31°; N4-C5-C8-S9 -58°; hydrogen bond N7-H···O3 2.22 Å | 2.00 |